## Geometry (computed, gas phase, Å, at the energy minimum)

21
C6H10BNO3
C -1.692 0.375 1.221
H -2.546 0.763 1.753
H 1.170 -2.537 0.007
C -1.562 -0.931 0.697
H 1.245 -2.695 -2.471
H 1.182 0.429 -0.143
O 1.993 -0.895 -1.762
H -2.280 -1.732 0.752
H 0.125 -1.318 -2.571
N 0.282 0.202 0.246
C -0.321 -1.008 0.094
C 0.346 -2.149 -0.598
H 2.316 -0.607 -2.617
C 0.901 -1.791 -1.963
O -0.867 3.418 1.920
O 1.119 2.937 0.768
B -0.100 2.523 1.225
H -1.698 3.042 2.212
H -0.380 -2.953 -0.710
H 1.300 3.847 1.012
C -0.532 1.077 0.929
SMILES: OCCc1ccc(B(O)O)[nH]1

20
C7H8F3NO
O -2.283 0.976 0.904
C -2.582 -0.004 -0.091
C -0.210 -0.837 -0.163
F 2.129 2.623 0.046
F 3.807 1.269 -0.064
H -3.615 -0.342 0.013
H -2.838 1.743 0.757
C 1.692 0.319 -0.009
C -1.637 -1.171 0.118
C 0.732 -1.477 -0.938
H 2.884 -0.959 -1.313
H -0.109 0.926 0.961
F 2.686 1.479 1.770
C 2.580 1.415 0.432
H -2.446 0.416 -1.091
H -1.934 -1.989 -0.537
N 0.390 0.253 0.402
H -1.753 -1.519 1.147
H 0.567 -2.377 -1.505
C 1.942 -0.744 -0.840
SMILES: OCCc1ccc(C(F)(F)F)[nH]1

21
C7H11NO2
C 1.558 0.315 1.468
C 0.589 -0.066 -2.111
O -0.492 0.101 2.652
H 2.636 -0.346 -1.236
C 0.797 -0.494 2.500
C -1.960 0.451 -2.053
H 1.331 -0.478 3.453
N -0.328 0.460 -0.165
H 0.702 -1.530 2.166
H 1.574 1.356 1.802
C 0.993 0.208 0.092
C -0.592 0.287 -1.500
H 2.591 -0.032 1.441
H -2.369 1.432 -1.814
H -1.909 0.364 -3.140
C 1.593 -0.113 -1.104
O -2.896 -0.478 -1.505
H -2.512 -1.353 -1.599
H -1.011 0.606 0.559
H 0.713 -0.257 -3.163
H -1.008 -0.433 3.257
SMILES: OCCc1ccc(CO)[nH]1

30
C13H15NO
H -2.735 -0.991 2.941
C 0.785 2.792 -1.667
H -0.292 -1.807 3.778
H 0.597 -0.789 -3.087
O 2.070 -1.204 1.529
H 1.221 0.037 2.965
C 1.765 1.008 -2.947
C 0.650 0.215 -2.685
C 1.432 -1.022 2.794
H 2.080 -1.387 3.595
C -1.664 -0.527 -0.146
H 0.363 -1.093 0.149
H 2.827 -0.619 1.481
H -1.130 2.374 -0.791
H -1.555 -1.072 -2.210
C -1.597 -0.169 -1.596
H 2.697 2.918 -2.643
H -2.520 0.351 -1.856
N -0.575 -1.039 0.509
H 0.380 -2.849 2.532
C 1.834 2.298 -2.439
C -0.321 1.996 -1.404
C -0.878 -1.267 1.828
H 2.574 0.617 -3.548
C -2.193 -0.915 2.014
H 0.831 3.796 -1.271
C 0.137 -1.812 2.776
C -2.691 -0.444 0.764
H -3.686 -0.093 0.551
C -0.404 0.699 -1.915
SMILES: OCCc1ccc(Cc2ccccc2)[nH]1